Computed enthalpies of isomers (isolated molecules, 298.15 K)

**C12H10ClF3O (±0.3 kcal/mol)**

{"isomer": "O=C(/C=C\\CCl)Cc1ccc(C(F)(F)F)cc1", "enthalpy_above_the_lowest_of_these_kcal_per_mol": 1.5}
{"isomer": "O=C(/C=C/CCl)Cc1ccc(C(F)(F)F)cc1", "enthalpy_above_the_lowest_of_these_kcal_per_mol": 0.0}

**C9H17NO (±0.2 kcal/mol)**

{"isomer": "C=C(N)CO/C=C\\C(C)(C)C", "enthalpy_above_the_lowest_of_these_kcal_per_mol": 1.0}
{"isomer": "C=C(N)CO/C=C/C(C)(C)C", "enthalpy_above_the_lowest_of_these_kcal_per_mol": 0.0}

**C11H11NOS (±0.6 kcal/mol)**

{"isomer": "C[S@@](=O)c1ccc(-c2ccccc2)[nH]1", "enthalpy_above_the_lowest_of_these_kcal_per_mol": 28.2}
{"isomer": "CSc1cccc2cc(C(C)=O)[nH]c12", "enthalpy_above_the_lowest_of_these_kcal_per_mol": 0.1}
{"isomer": "CSc1ccc(-c2ccc(N)cc2)o1", "enthalpy_above_the_lowest_of_these_kcal_per_mol": 19.1}
{"isomer": "COc1ccc(-c2ccc(N)cc2)s1", "enthalpy_above_the_lowest_of_these_kcal_per_mol": 22.8}
{"isomer": "OCCc1ccc(-c2ccncc2)s1", "enthalpy_above_the_lowest_of_these_kcal_per_mol": 17.2}
{"isomer": "COCc1cccnc1-c1cccs1", "enthalpy_above_the_lowest_of_these_kcal_per_mol": 28.4}
{"isomer": "CSc1ccc(Oc2ccccc2)[nH]1", "enthalpy_above_the_lowest_of_these_kcal_per_mol": 26.7}
{"isomer": "CSc1cc2cccc(C(C)=O)c2[nH]1", "enthalpy_above_the_lowest_of_these_kcal_per_mol": 0.0}

**C12H8N2O3 (±0.3 kcal/mol)**

{"isomer": "N#Cc1ccc([C@@H]2C(=O)NC(=O)[C@H]2C=O)cc1", "enthalpy_above_the_lowest_of_these_kcal_per_mol": 0.0}
{"isomer": "N#Cc1ccc([C@@H]2C(=O)NC(=O)[C@@H]2C=O)cc1", "enthalpy_above_the_lowest_of_these_kcal_per_mol": 4.0}